# Computed enthalpies of isomers (gas phase, 298.15 K)

## C12H13NO (±3 kJ/mol)

| isomer | enthalpy above the lowest of these (kJ/mol) |
| --- | --- |
| C#CCC(=O)c1cccc(N(C)C)c1 | 234.9 |
| C#CCCOC(=N)Cc1ccccc1 | 208.4 |
| C=CCCC(=O)/C=C/c1ccncc1 | 143.6 |
| c1coc(CCCc2ccncc2)c1 | 85.9 |
| C=CCC(=O)Nc1cccc(C=C)c1 | 80.1 |
| CC(=O)/C=C/C=C/c1ccc(N)cc1 | 76.5 |
| CC(C)c1coc(-c2ccccc2)n1 | 18.3 |
| CCc1ccc2ccc(CO)cc2n1 | 0.0 |

## C12H17NO3 (±1.1 kJ/mol)

| isomer | enthalpy above the lowest of these (kJ/mol) |
| --- | --- |
| CN(C)[C@@H]1CCC[C@@H]1OC(=O)c1ccco1 | 2.3 |
| CN(C)[C@@H]1CCC[C@H]1OC(=O)c1ccco1 | 0.0 |

## C12H17NO2 (±3 kJ/mol)

| isomer | enthalpy above the lowest of these (kJ/mol) |
| --- | --- |
| C=Cc1cccc([C@@](C)(CO)CNO)c1 | 296.1 |
| c1noc2c1C[C@@H]1CCCCCC[C@H]1O2 | 245.6 |
| CO[C@@H]1CN(Cc2ccccc2)CCO1 | 180.6 |
| C=CC[C@@H](O)[C@H](O)Cc1ccc(N)cc1 | 125.9 |
| CC(=O)O[C@@H](CN(C)C)c1ccccc1 | 93.8 |
| CC(C)(C)[C@@H](O)NC(=O)c1ccccc1 | 0.0 |

## C8H7F4N3O4S2 (±1.3 kJ/mol)

| isomer | enthalpy above the lowest of these (kJ/mol) |
| --- | --- |
| NS(=O)(=O)[C@@]1(C(=O)CF)C[C@@H](OC(F)(F)F)c2nsnc21 | 4.4 |
| NS(=O)(=O)[C@@]1(C(=O)CF)C[C@H](OC(F)(F)F)c2nsnc21 | 0.0 |

## C12H24N2 (±1 kJ/mol)

| isomer | enthalpy above the lowest of these (kJ/mol) |
| --- | --- |
| CC(C)[C@@H]1CC[C@@H]2CCNCC[C@H]2N1 | 19.5 |
| CC(C)[C@@H]1CC[C@H]2CCNCC[C@H]2N1 | 18.1 |
| CC(C)[C@@H]1CC[C@@H]2CCNCC[C@@H]2N1 | 0.8 |
| CC(C)[C@@H]1CC[C@H]2CCNCC[C@@H]2N1 | 0.0 |

## C9H13BN4O4 (±3 kJ/mol)

| isomer | enthalpy above the lowest of these (kJ/mol) |
| --- | --- |
| O=C/C(=C\c1nn[nH]n1)[C@@H]1CCC[C@H](B(O)O)O1 | 193.1 |
| CCOc1nc2c(N(C)C)nc(B(O)O)nc2o1 | 0.0 |

## C11H16F2N4O3S (±1.3 kJ/mol)

| isomer | enthalpy above the lowest of these (kJ/mol) |
| --- | --- |
| CC(=O)N[C@@H](CN)C(=O)N[C@@H](Cc1cscn1)OC(F)F | 2.6 |
| CC(=O)N[C@@H](CN)C(=O)N[C@H](Cc1cscn1)OC(F)F | 0.0 |

## C7H5BrO2 (±1.9 kJ/mol)

| isomer | enthalpy above the lowest of these (kJ/mol) |
| --- | --- |
| O=C(O)c1ccccc1Br | 23.6 |
| O=C(O)c1cccc(Br)c1 | 1.8 |
| O=C(O)c1ccc(Br)cc1 | 0.0 |